**Calculated enthalpies of isomers (gas phase, 298.15 K)**

**C17H30N4O3 (±0.3 kcal/mol)**

isomer: relative enthalpy (kcal/mol)
C[C@H]1CN[C@H](/C=N\O)C[C@@H]1/N=C\[C@H]1CC[C@H]2[C@H](COC[C@H]2NO)C1: 4.7
C[C@H]1CN[C@@H](/C=N/O)C[C@@H]1/N=C/[C@H]1CC[C@H]2[C@H](COC[C@@H]2NO)C1: 2.2
C[C@H]1CN[C@@H](/C=N/O)C[C@H]1/N=C/[C@@H]1CC[C@@H]2[C@H](COC[C@@H]2NO)C1: 0.0
C[C@H]1CN[C@@H](/C=N/O)C[C@H]1/N=C/[C@@H]1CC[C@H]2[C@H](COC[C@@H]2NO)C1: 7.8

**C6H13NO2S (±0.5 kcal/mol)**

CCC/N=C/CS(C)(=O)=O: 13.0
CN(/C=C/CO)C[S@](C)=O: 39.4
CSCC(=O)OCN(C)C: 2.1
ON[C@]1(S)CCCCOC1: 42.4
C=C[C@H](CN)CS(C)(=O)=O: 18.2
CS[C@H](O)CC(=O)CCN: 0.0

**C9H14O4 (±0.6 kcal/mol)**

C=CCC(=O)O[C@H](C)COC(C)=O: 4.6
CC(C)(C)[C@H](O)/C=C/C(=O)C(=O)O: 9.8
C=C(CO/C=C\COC)CC(=O)O: 40.0
CC(=O)C[C@H]1COC(=O)[C@@H]1CCO: 1.9
C=C[C@H](CCO)O/C=C\OC(C)=O: 41.5
COC(=O)[C@H]1CCC(=O)[C@H](CO)C1: 0.0

**C4H10N2O (±0.3 kcal/mol)**

CO[C@H]1N[C@H]1CN: 8.3
NCN1CCCO1: 14.5
NC[C@H]1C[N@]1CO: 3.0
CN(C)[C@H]1O[C@H]1N: 2.1
COC[C@H]1N[C@@H]1N: 8.3
NC[C@H]1N[C@@H]1CO: 0.0

**C11H15NO2SSi (±0.7 kcal/mol)**

C[Si](C)(C)[C@H]1C(=O)NC(=O)[C@@H]1c1cccs1: 0.0
C[Si](C)(C)c1c(C(N)=O)ccc2c1OCS2: 15.4

**C7H8O (±0.18 kcal/mol)**

C#C/C=C\COC=C: 0.1
C#C/C=C/COC=C: 0.0

**C6H9NO (±0.18 kcal/mol)**

CC/C=C(/O)CC#N: 2.3
CC/C=C(\O)CC#N: 0.0

**C2H6N2O4S (±0.4 kcal/mol)**

CNS(=O)(=O)C[N+](=O)[O-]: 64.9
CS(=O)(=O)NC[N+](=O)[O-]: 56.1
CS(=O)(=O)N(N)C(=O)O: 0.0